# Computed isomers (isolated molecules, 298.15 K)

## C11H13NO (±1 kJ/mol)

| isomer | enthalpy above the lowest of these (kJ/mol) |
| --- | --- |
| O=CC/N=C/CCc1ccccc1 | 0.0 |
| O=CC/N=C\CCc1ccccc1 | 7.8 |

## C9H14N4O4S (±3 kJ/mol)

| isomer | enthalpy above the lowest of these (kJ/mol) |
| --- | --- |
| COC(=O)c1c(N(C)C)cnc(N)c1S(N)(=O)=O | 0.0 |
| CCOc1cnc(NS(=O)(=O)[C@H]2CNCO2)cn1 | 83.0 |
| COC(=O)[C@H](CNC(C)=O)NNc1cc(S)on1 | 156.0 |
| CN[C@H](C)Oc1ncc(S(N)(=O)=O)cc1/C=N/O | 157.8 |
| CO[C@H]1[C@H](COc2ncc(C)nn2)[C@@H]1S(N)(=O)=O | 228.5 |

## C10H9BrO2 (±1 kJ/mol)

| isomer | enthalpy above the lowest of these (kJ/mol) |
| --- | --- |
| O=C(O)C/C=C/c1cccc(Br)c1 | 0.0 |
| O=C(O)C/C=C\c1cccc(Br)c1 | 5.8 |

## C20H28N2O (±1.4 kJ/mol)

| isomer | enthalpy above the lowest of these (kJ/mol) |
| --- | --- |
| O=C(C[C@H]1CC[C@@H]2CCCC[C@H]2C1)c1nccc2c1CCCN2 | 0.0 |
| O=C(C[C@H]1CC[C@H]2CCCC[C@H]2C1)c1nccc2c1CCCN2 | 26.7 |
| O=C(C[C@H]1CC[C@H]2CCCC[C@@H]2C1)c1nccc2c1CCCN2 | 29.4 |
| O=C(C[C@H]1CC[C@@H]2CCCC[C@@H]2C1)c1nccc2c1CCCN2 | 46.9 |

## C4H7BrO2S (±0.8 kJ/mol)

| isomer | enthalpy above the lowest of these (kJ/mol) |
| --- | --- |
| CS(=O)(=O)[C@H]1C[C@@H]1Br | 0.0 |
| CS(=O)(=O)[C@H]1C[C@H]1Br | 12.2 |

## C16H28S (±1.1 kJ/mol)

| isomer | enthalpy above the lowest of these (kJ/mol) |
| --- | --- |
| C1CC[C@H]2CC[C@H]3CSCCCC[C@H]3[C@@H]2CC1 | 0.0 |
| C1CC[C@H]2CC[C@H]3CSCCCC[C@@H]3[C@H]2CC1 | 7.1 |
| C1CC[C@H]2CC[C@H]3CSCCCC[C@@H]3[C@@H]2CC1 | 10.1 |
| C1CC[C@H]2CC[C@H]3CSCCCC[C@H]3[C@H]2CC1 | 10.7 |